Computed vibrations (isolated molecules, harmonic)

Fc1cnc(Cc2ccccc2)nc1, C11H9FN2:

Harmonic vibrations (cm^-1): 18, 30, 44, 127, 222, 248, 361, 372, 410, 420, 427, 462, 495, 535, 601, 628, 642, 709, 744, 768, 815, 858, 859, 878, 933, 943, 953, 971, 988, 1005, 1019, 1050, 1052, 1095, 1146, 1173, 1199, 1206, 1226, 1275, 1288, 1292, 1334, 1349, 1364, 1419, 1472, 1485, 1489, 1532, 1614, 1634, 1638, 1653, 3078, 3138, 3176, 3179, 3188, 3189, 3190, 3197, 3207
Zero-point energy: 111.5 kcal/mol
Entropy at 298.15 K (vibrations below 60 cm^-1 counted as 60): 436.9 J/(mol K)
Rotational constants (GHz): 1.640, 0.356, 0.348

N#Cc1cnc(-c2ccccc2)nc1, C11H7N3:

Harmonic vibrations (cm^-1): 43, 50, 106, 147, 192, 242, 294, 399, 410, 414, 436, 525, 533, 548, 567, 623, 663, 702, 709, 760, 827, 839, 867, 957, 974, 994, 1004, 1014, 1018, 1044, 1056, 1084, 1100, 1174, 1195, 1203, 1244, 1271, 1338, 1351, 1356, 1415, 1468, 1484, 1535, 1570, 1634, 1634, 1652, 2283, 3185, 3185, 3186, 3198, 3208, 3222, 3223
Zero-point energy: 97.7 kcal/mol
Entropy at 298.15 K (vibrations below 60 cm^-1 counted as 60): 423.2 J/(mol K)
Rotational constants (GHz): 2.956, 0.332, 0.299

N#Cc1cnc(C#N)nc1, C6H2N4:

Harmonic vibrations (cm^-1): 72, 122, 190, 193, 330, 400, 407, 519, 520, 563, 569, 656, 670, 811, 846, 970, 996, 1056, 1207, 1232, 1278, 1298, 1407, 1460, 1574, 1627, 2288, 2298, 3199, 3199
Zero-point energy: 45.7 kcal/mol
Entropy at 298.15 K (vibrations below 60 cm^-1 counted as 60): 363.0 J/(mol K)
Rotational constants (GHz): 6.054, 0.743, 0.662

N#Cc1ncc(Br)cn1, C5H2BrN3:

Harmonic vibrations (cm^-1): 71, 136, 229, 254, 289, 400, 407, 545, 551, 578, 656, 803, 821, 952, 989, 1031, 1136, 1206, 1273, 1290, 1393, 1446, 1578, 1594, 2298, 3198, 3198
Zero-point energy: 40.5 kcal/mol
Entropy at 298.15 K (vibrations below 60 cm^-1 counted as 60): 363.3 J/(mol K)
Rotational constants (GHz): 6.064, 0.487, 0.451

N#Cc1ncc(C(F)(F)F)cn1, C6H2F3N3:

Harmonic vibrations (cm^-1): 7, 65, 127, 175, 209, 297, 308, 396, 402, 461, 544, 548, 573, 592, 629, 664, 751, 816, 840, 977, 1004, 1040, 1118, 1196, 1199, 1224, 1292, 1292, 1361, 1419, 1470, 1600, 1642, 2299, 3200, 3200
Zero-point energy: 49.9 kcal/mol
Entropy at 298.15 K (vibrations below 60 cm^-1 counted as 60): 408.7 J/(mol K)
Rotational constants (GHz): 2.949, 0.487, 0.451